## Calculated reaction thermochemistry (gas phase, 298.15 K, ±0.04 eV)

reaction,type,ΔH (eV),Gibbs energy of reaction (eV)
COC(=O)c1c(C(C)C)cccc1N(C)C + C = CCC + COC(=O)c1c(C)cccc1N(C)C,exchange of groups with methane,0.154,0.045
COC(=O)c1c(C(C)C)cccc1N(C)C + ClCl = CC(C)c1cccc(N(C)C)c1C(=O)OCCl + Cl,chlorination of a saturated carbon,-1.259,-1.220
COC(=O)c1c(C(C)C)cccc1N(C)C + O[N+](=O)[O-] = COC(=O)c1c(C(C)C)ccc([N+](=O)[O-])c1N(C)C + O,nitration of the aromatic ring with nitric acid,-1.121,-1.063
COC(=O)c1c(C(C)C)cccc1N(C)C + ClCl = COC(=O)c1c(C(C)C)ccc(Cl)c1N(C)C + Cl,chlorination of the aromatic ring,-1.176,-1.175
COC(=O)c1c(C=O)cccc1OC(C)=O + O = CC(=O)Oc1cccc(C=O)c1C(=O)O + CO,hydrolysis of the C(=O)-O bond,0.270,0.212
COC(=O)c1c(C=O)cccc1OC(C)=O + C#N = COC(=O)c1c(OC(C)=O)cccc1C(O)C#N,addition of hydrogen cyanide to the carbonyl group,-0.610,-0.090
COC(=O)c1c(C=O)cccc1OC(C)=O + CO = COC(=O)c1c(OC(C)=O)cccc1C(O)OC,addition of methanol to the carbonyl group,-0.530,0.037
COC(=O)c1c(C=O)cccc1OC(C)=O + OO = COC(=O)c1c(OC(C)=O)cccc1C(=O)O + O,oxidation of the C(=O)-H group with hydrogen peroxide,-3.747,-3.687
COC(=O)c1c(F)cccc1CN + O = CO + NCc1cccc(F)c1C(=O)O,hydrolysis of the C(=O)-O bond,0.210,0.191
COC(=O)c1c(F)cccc1CN + ClCl = COC(=O)c1c(F)cccc1C(N)Cl + Cl,chlorination of a saturated carbon,-1.410,-1.376
COC(=O)c1c(F)cccc1CN + ClCl = COC(=O)c1c(F)ccc(Cl)c1CN + Cl,chlorination of the aromatic ring,-1.217,-1.197
COC(=O)c1c(F)cccc1CN + C = COC=O + Cc1c(F)cccc1CN,exchange of groups with methane,0.260,0.139
COC(=O)c1c(N)cccc1Cc1ccccc1 + O = CO + Nc1cccc(Cc2ccccc2)c1C(=O)O,hydrolysis of the C(=O)-O bond,0.252,0.191
COC(=O)c1c(N)cccc1Cc1ccccc1 + C = COC(=O)c1c(C)cccc1N + Cc1ccccc1,exchange of groups with methane,0.165,0.008
COC(=O)c1c(N)cccc1Cc1ccccc1 + ClCl = COC(=O)c1c(N)cccc1C(Cl)c1ccccc1 + Cl,chlorination of a saturated carbon,-1.135,-1.114
COC(=O)c1c(N)cccc1Cc1ccccc1 + ClCl = COC(=O)c1c(N)cccc1Cc1cccc(Cl)c1 + Cl,chlorination of the aromatic ring,-1.289,-1.253
COC(=O)c1c(OC)cccc1C(F)(F)F + C = COC=O + COc1cccc(C(F)(F)F)c1C,exchange of groups with methane,0.116,0.027
COC(=O)c1c(OC)cccc1C(F)(F)F + ClCl = COC(=O)c1c(OC)cc(Cl)cc1C(F)(F)F + Cl,chlorination of the aromatic ring,-1.232,-1.205
COC(=O)c1c(OC)cccc1C(F)(F)F + O = CO + COc1cccc(C(F)(F)F)c1C(=O)O,hydrolysis of the C(=O)-O bond,0.248,0.195
COC(=O)c1c(OC)cccc1C(F)(F)F + O[N+](=O)[O-] = COC(=O)c1c(C(F)(F)F)ccc([N+](=O)[O-])c1OC + O,nitration of the aromatic ring with nitric acid,-0.974,-0.908
COC(=O)c1c(SC)cccc1-c1ccccc1 + ClCl = COC(=O)c1c(SC)cccc1-c1ccccc1Cl + Cl,chlorination of the aromatic ring,-1.229,-1.200
COC(=O)c1c(SC)cccc1-c1ccccc1 + ClCl = COC(=O)c1c(SCCl)cccc1-c1ccccc1 + Cl,chlorination of a saturated carbon,-1.158,-1.127
COC(=O)c1c(SC)cccc1-c1ccccc1 + ClCl = COC(=O)c1c(-c2ccccc2)ccc(Cl)c1SC + Cl,chlorination of the aromatic ring,-1.198,-1.180
COC(=O)c1c(SC)cccc1-c1ccccc1 + ClCl = CSc1cccc(-c2ccccc2)c1C(=O)OCCl + Cl,chlorination of a saturated carbon,-1.202,-1.162
COC(=O)c1cccc(-c2ccccc2)c1CN + C = CN + COC(=O)c1cccc(-c2ccccc2)c1C,exchange of groups with methane,0.245,0.129
COC(=O)c1cccc(-c2ccccc2)c1CN + O = CO + NCc1c(C(=O)O)cccc1-c1ccccc1,hydrolysis of the C(=O)-O bond,0.195,0.143
COC(=O)c1cccc(-c2ccccc2)c1CN + O[N+](=O)[O-] = COC(=O)c1cccc(-c2ccc([N+](=O)[O-])cc2)c1CN + O,nitration of the aromatic ring with nitric acid,-1.347,-1.276
COC(=O)c1cccc(-c2ccccc2)c1CN + C = COC=O + Cc1cccc(-c2ccccc2)c1CN,exchange of groups with methane,0.424,0.291
COC(=O)c1cccc(Br)c1C#N + O = COC(=O)c1cccc(Br)c1C(N)=O,addition of water to the C≡N bond,-0.744,-0.251
COC(=O)c1cccc(Br)c1C#N + O = CO + N#Cc1c(Br)cccc1C(=O)O,hydrolysis of the C(=O)-O bond,0.262,0.209
COC(=O)c1cccc(Br)c1C#N + ClCl = N#Cc1c(Br)cccc1C(=O)OCCl + Cl,chlorination of a saturated carbon,-1.190,-1.151
COC(=O)c1cccc(Br)c1C#N + C = C#N + COC(=O)c1cccc(Br)c1C,exchange of groups with methane,0.231,0.198
COC(=O)c1cccc(Br)c1OC + ClCl = COC(=O)c1c(Cl)ccc(Br)c1OC + Cl,chlorination of the aromatic ring,-1.157,-1.144
COC(=O)c1cccc(Br)c1OC + Cl = COC(=O)c1cccc(Cl)c1OC + Br,exchange of bromine for chlorine,0.056,0.052
COC(=O)c1cccc(Br)c1OC + ClCl = COC(=O)c1ccc(Cl)c(Br)c1OC + Cl,chlorination of the aromatic ring,-1.171,-1.147
COC(=O)c1cccc(Br)c1OC + ClCl = COc1c(Br)cccc1C(=O)OCCl + Cl,chlorination of a saturated carbon,-1.155,-1.131
COC(=O)c1cccc(C(C)(C)C)c1NC(C)=O + ClCl = COC(=O)c1cccc(C(C)(C)C)c1NC(=O)CCl + Cl,chlorination of a saturated carbon,-1.172,-1.149
COC(=O)c1cccc(C(C)(C)C)c1NC(C)=O + ClCl = COC(=O)c1ccc(Cl)c(C(C)(C)C)c1NC(C)=O + Cl,chlorination of the aromatic ring,-0.968,-0.938
COC(=O)c1cccc(C(C)(C)C)c1NC(C)=O + C = CC + COC(=O)c1cccc(C(C)(C)C)c1NC=O,exchange of groups with methane,0.418,0.404
COC(=O)c1cccc(C(C)(C)C)c1NC(C)=O + O = CC(=O)O + COC(=O)c1cccc(C(C)(C)C)c1N,hydrolysis of the C(=O)-N bond,-0.170,-0.255
COC(=O)c1cccc(C(C)=O)c1S + O[N+](=O)[O-] = COC(=O)c1cc([N+](=O)[O-])cc(C(C)=O)c1S + O,nitration of the aromatic ring with nitric acid,-1.260,-1.195
COC(=O)c1cccc(C(C)=O)c1S + [H][H] = COC(=O)c1cccc(C(C)O)c1S,hydrogenation of the C=O bond,-0.742,-0.350
COC(=O)c1cccc(C(C)=O)c1S + ClCl = COC(=O)c1ccc(Cl)c(C(C)=O)c1S + Cl,chlorination of the aromatic ring,-1.244,-1.240
COC(=O)c1cccc(C(C)=O)c1S + NO = COC(=O)c1cccc(C(C)=NO)c1S + O,oxime formation,-0.565,-0.495
COC(=O)c1cccc(C(C)C)c1OC + C = COC=O + COc1c(C)cccc1C(C)C,exchange of groups with methane,0.295,0.169
COC(=O)c1cccc(C(C)C)c1OC + ClCl = COC(=O)c1ccc(Cl)c(C(C)C)c1OC + Cl,chlorination of the aromatic ring,-1.166,-1.135
COC(=O)c1cccc(C(C)C)c1OC + O[N+](=O)[O-] = COC(=O)c1cc([N+](=O)[O-])cc(C(C)C)c1OC + O,nitration of the aromatic ring with nitric acid,-1.329,-1.268
COC(=O)c1cccc(C(C)C)c1OC + ClCl = COC(=O)c1cccc(C(C)CCl)c1OC + Cl,chlorination of a saturated carbon,-1.246,-1.217